Computed bonds broken and formed (isolated molecules, 298.15 K, bond dissociation enthalpies in kcal/mol, machine-learned potential, ±0.6 kcal/mol):

CC(C)(C)c1cnsn1 + chlorine, ClCl → hydrogen chloride, Cl + CC(C)(C)c1nsnc1Cl; broken H-C in CC(C)(C)c1cnsn1 111.9, Cl-Cl in chlorine, ClCl 57.8; formed H-Cl in hydrogen chloride, Cl 103.0, C-Cl in CC(C)(C)c1nsnc1Cl 93.7; ΔH 169.7 - 196.7 = -27.0 kcal/mol

CC(C)N1CCOC(C(N)=O)C1 + hydrogen sulfide, S → methanethiol, CS + CCN1CCOC(C(N)=O)C1; broken C-C in CC(C)N1CCOC(C(N)=O)C1 81.5, S-H in hydrogen sulfide, S 90.9; formed C-S in methanethiol, CS 74.4, C-H in CCN1CCOC(C(N)=O)C1 92.8; ΔH 172.4 - 167.2 = 5.2 kcal/mol

C#CCNS(=O)(=O)c1cccc(C2CC2)c1 + hydrogen chloride, Cl → C#CCNS(=O)(=O)c1cccc(C2(Cl)CC2)c1 + hydrogen, [H][H]; broken C-H in C#CCNS(=O)(=O)c1cccc(C2CC2)c1 97.1, Cl-H in hydrogen chloride, Cl 103.0; formed C-Cl in C#CCNS(=O)(=O)c1cccc(C2(Cl)CC2)c1 80.9, H-H in hydrogen, [H][H] 104.1; ΔH 200.1 - 185.0 = 15.1 kcal/mol